**Conformers (calculated, gas phase, atoms numbered as in the SMILES, hydrogens last, ±0.1 kcal/mol)**

C1C[C@H]2S[C@@H]3CC[C@H]3[C@H]2CO1:

conformer: shape, energy above the lowest (kcal/mol)
- 1: differs in other angles, 0.00
- 2: differs in other angles, 0.94
- 3: differs in other angles, 3.18

C1C[C@H]2S[C@@H]3CC[C@H]3[C@@H]2CO1:

- 1: S4 on C3 equatorial; C8 on C9 equatorial, 0.00
- 2: differs in other angles, 4.56

CON(CC(C)=O)C(=O)O:

- 1: C1-O2-N3-C4 -113°; O2-N3-C4-C5 -58°; N3-C4-C5-C6 -29°; O2-N3-C8-O9 162°; N3-C8-O10-H19 -176°, 0.00
- 2: C1-O2-N3-C4 -123°; O2-N3-C4-C5 77°; N3-C4-C5-C6 -172°; O2-N3-C8-O9 161°; N3-C8-O10-H19 -176°, 0.69
- 3: C1-O2-N3-C4 -124°; O2-N3-C4-C5 -60°; N3-C4-C5-C6 -26°; O2-N3-C8-O9 -18°; N3-C8-O10-H19 174°, 0.88
- 4: C1-O2-N3-C4 -123°; O2-N3-C4-C5 -68°; N3-C4-C5-C6 170°; O2-N3-C8-O9 161°; N3-C8-O10-H19 -177°, 0.90
- 5: C1-O2-N3-C4 -117°; O2-N3-C4-C5 150°; N3-C4-C5-C6 -24°; O2-N3-C8-O9 160°; N3-C8-O10-H19 -176°, 2.01

19
CON(CC(C)=O)C(=O)O conformer 1, 0.00 kcal/mol
C 1.5700 -1.5517 1.2705
O 0.3725 -1.0125 0.7161
N 0.6870 0.0754 -0.1021
C 0.1944 1.3235 0.4309
C -1.3154 1.3739 0.6514
C -2.1833 0.5310 -0.2391
O -1.7563 2.1112 1.5016
C 0.6643 -0.1484 -1.4548
O 0.5941 0.7320 -2.2797
O 0.7976 -1.4520 -1.7521
H 2.1103 -0.7891 1.8302
H 1.2449 -2.3441 1.9379
H 2.2007 -1.9602 0.4833
H 0.6840 1.5285 1.3798
H 0.4612 2.1039 -0.2805
H -1.9756 0.7654 -1.2843
H -1.9538 -0.5238 -0.0843
H -3.2265 0.7221 -0.0104
H 0.8299 -1.4851 -2.7146

19
CON(CC(C)=O)C(=O)O conformer 2, 0.69 kcal/mol
C -1.8558 -1.0983 1.1267
O -1.5502 -0.3637 -0.0622
N -0.2430 -0.6380 -0.4739
C 0.5405 0.5632 -0.5814
C 0.9891 1.1044 0.7623
C 1.6458 2.4579 0.7082
O 0.8240 0.5005 1.7947
C -0.0986 -1.5896 -1.4556
O 0.8886 -1.7042 -2.1435
O -1.1497 -2.4238 -1.5082
H -1.8737 -2.1653 0.9144
H -1.1320 -0.8697 1.9037
H -2.8493 -0.7627 1.4106
H -0.0238 1.3410 -1.1062
H 1.4211 0.3311 -1.1802
H 2.3696 2.5100 -0.1045
H 2.1273 2.6703 1.6571
H 0.8834 3.2137 0.5143
H -0.9135 -3.0767 -2.1764

19
CON(CC(C)=O)C(=O)O conformer 3, 0.88 kcal/mol
C 1.3261 -2.1608 -0.7197
O 0.9942 -0.7802 -0.5832
N -0.2164 -0.6571 0.0995
C -1.1743 0.1020 -0.6720
C -0.7421 1.5276 -1.0130
C 0.2343 2.2066 -0.0952
O -1.2283 2.0663 -1.9794
C -0.0646 -0.5430 1.4593
O 0.9248 -0.8365 2.0777
O -1.2158 -0.1198 2.0331
H 0.5301 -2.6926 -1.2399
H 2.2368 -2.1769 -1.3108
H 1.5066 -2.6017 0.2583
H -1.3708 -0.4236 -1.6031
H -2.1006 0.1553 -0.1037
H 0.4101 3.2186 -0.4442
H -0.1681 2.2283 0.9189
H 1.1697 1.6479 -0.0642
H -1.0517 -0.1601 2.9817

19
CON(CC(C)=O)C(=O)O conformer 4, 0.90 kcal/mol
C 1.5440 1.4490 1.7393
O 1.1850 0.3603 0.8970
N 0.2555 0.8034 -0.0549
C -0.9604 0.0347 0.0188
C -0.7728 -1.4155 -0.4148
C -1.9371 -2.3305 -0.1519
O 0.2513 -1.7805 -0.9367
C 0.7595 1.0236 -1.3233
O 0.0626 1.0774 -2.3066
O 2.0747 1.2811 -1.3084
H 2.2247 1.0271 2.4732
H 2.0498 2.2252 1.1677
H 0.6658 1.8617 2.2363
H -1.3332 0.0769 1.0414
H -1.7004 0.4971 -0.6336
H -2.8722 -1.8654 -0.4630
H -2.0062 -2.5190 0.9207
H -1.7927 -3.2705 -0.6745
H 2.3019 1.4638 -2.2266

CO[C@]1(/C=C\c2cnccn2)CCO[C@](C(C)C)(S(C)(=O)=O)C1:

- 1: C1-O2-C3-C4 64°; O2-C3-C4-C5 33°; C4-C5-C6-C7 -132°; O14-C15-C16-C17 58°; O14-C15-S19-C20 -36°, 0.00
- 2: C1-O2-C3-C4 -51°; O2-C3-C4-C5 -176°; C4-C5-C6-C7 -178°; O14-C15-C16-C17 55°; O14-C15-S19-C20 -28°, 1.68
- 3: C1-O2-C3-C4 73°; O2-C3-C4-C5 14°; C4-C5-C6-C7 54°; O14-C15-C16-C17 -176°; O14-C15-S19-C20 -150°; O2 on C3 axial; C4 on C3 equatorial; C16 on C15 equatorial; S19 on C15 axial, 2.41
- 4: C1-O2-C3-C4 66°; O2-C3-C4-C5 21°; C4-C5-C6-C7 40°; O14-C15-C16-C17 -43°; O14-C15-S19-C20 -34°, 2.48
- 5: C1-O2-C3-C4 71°; O2-C3-C4-C5 28°; C4-C5-C6-C7 -131°; O14-C15-C16-C17 86°; O14-C15-S19-C20 -152°; O2 on C3 axial; C4 on C3 equatorial; C16 on C15 equatorial; S19 on C15 axial, 3.76